**Computed tautomers (gas phase, 298.15 K, machine-learned potential, ±2 kJ/mol)**

| tautomer A | tautomer B | ΔH (A to B) (kJ/mol) | ΔG (A to B) (kJ/mol) |
| --- | --- | --- | --- |
| O=C1CC(=O)N(CCO)C(=O)N1 | O=c1cc(O)[nH]c(=O)n1CCO | 36.8 | 39.7 |
| O=C1CC(=O)N(CCO)C(=O)N1 | O=c1cc(O)n(CCO)c(O)n1 | 120.5 | 124.0 |
| O=C1CC(=O)N(CCO)C(=O)N1 | O=c1cc(O)nc(O)n1CCO | 62.9 | 67.5 |
| O=C1CC(=O)N(CCO)C(=O)N1 | O=c1nc(O)cc(O)n1CCO | 71.1 | 75.5 |
| CC#CCC(=O)CB(O)O | CC#CC=C(O)CB(O)O | 19.3 | 20.9 |
| CC#CCC(=O)CB(O)O | CC#CCC(O)=CB(O)O | 32.0 | 33.9 |
| CC#CC=C[N+](=O)[O-] | CC#CC=C=[N+]([O-])O | 167.4 | 164.1 |
| CC(=O)OCC(O)C(O)c1ccc(C#N)cc1 | C=C(O)OCC(O)C(O)c1ccc(C#N)cc1 | 121.0 | 116.7 |
| O=C=CC=CCC(=O)O | O=C(O)CC=CC#CO | 127.0 | 123.0 |
| O=C=CC=CCC(=O)O | O=C=CC=CC=C(O)O | 83.6 | 85.5 |
| C=CCC(=O)Cc1cccs1 | CC=CC(O)=Cc1cccs1 | 12.0 | 13.4 |
| C=CCC(=O)Cc1cccs1 | C=CC=C(O)Cc1cccs1 | 20.6 | 22.8 |
| C=CCC(=O)Cc1cccs1 | C=CCC(O)=Cc1cccs1 | 24.5 | 26.2 |
| C=CCC(=O)Cc1cccs1 | CC=CC(=O)Cc1cccs1 | -16.4 | -15.9 |